A distorted molecule: calculated positions (Å), displacements from the relaxed shape (Å), forces (eV/Å, ±0.009) and work on the way back, half of force times distance (eV); atoms in the order of the SMILES, hydrogens last

# C#CC[C@H]1C(=O)NC(=O)[C@@H]1C#N

| atom | x (Å) | y (Å) | z (Å) | dx (Å) | dy (Å) | dz (Å) | Fx (eV/Å) | Fy (eV/Å) | Fz (eV/Å) | work (eV) |
| --- | --- | --- | --- | --- | --- | --- | --- | --- | --- | --- |
| C1 | 0.381 | -0.763 | 2.833 | 0.000 | 0.000 | 0.000 | 1.233 | 9.939 | -8.624 | 0.000 |
| C2 | 0.548 | 0.432 | 1.834 | 0.039 | 0.276 | -0.231 | -3.703 | -33.423 | 30.997 | 8.265 |
| C3 | 0.631 | 1.228 | 1.079 | 0.000 | 0.000 | 0.000 | 2.255 | 21.624 | -20.205 | 0.000 |
| C4 | 0.305 | 0.736 | -0.330 | 0.000 | 0.000 | 0.000 | -0.257 | 0.226 | -1.537 | 0.000 |
| C5 | 1.332 | -0.274 | -0.824 | 0.000 | 0.000 | 0.000 | 0.075 | -0.098 | 0.048 | 0.000 |
| O6 | 2.526 | -0.191 | -0.729 | 0.000 | 0.000 | 0.000 | -0.009 | 0.059 | 0.019 | 0.000 |
| N7 | 0.643 | -1.305 | -1.437 | 0.000 | 0.000 | 0.000 | -0.002 | 0.043 | 0.006 | 0.000 |
| C8 | -0.733 | -1.211 | -1.367 | 0.000 | 0.000 | 0.000 | -0.022 | -0.053 | -0.001 | 0.000 |
| O9 | -1.522 | -1.961 | -1.867 | 0.000 | 0.000 | 0.000 | 0.037 | 0.064 | 0.025 | 0.000 |
| C10 | -1.037 | 0.005 | -0.482 | 0.000 | 0.000 | 0.000 | 0.000 | 0.062 | 0.025 | 0.000 |
| C11 | -2.109 | 0.833 | -1.020 | 0.000 | 0.000 | 0.000 | 0.031 | 0.023 | 0.003 | 0.000 |
| N12 | -2.929 | 1.533 | -1.437 | 0.000 | 0.000 | 0.000 | 0.005 | -0.011 | 0.003 | 0.000 |
| H13 | 0.286 | -1.559 | 3.530 | 0.000 | 0.000 | 0.000 | 0.045 | -0.113 | 0.213 | 0.000 |
| H14 | -0.037 | 2.049 | 1.342 | 0.000 | 0.000 | 0.000 | -0.159 | 0.946 | -0.438 | 0.000 |
| H15 | 1.651 | 1.614 | 1.081 | 0.000 | 0.000 | 0.000 | 0.457 | 0.741 | -0.574 | 0.000 |
| H16 | 0.349 | 1.582 | -1.017 | 0.000 | 0.000 | 0.000 | -0.017 | -0.006 | -0.055 | 0.000 |
| H17 | 1.107 | -2.071 | -1.901 | 0.000 | 0.000 | 0.000 | 0.003 | 0.017 | 0.019 | 0.000 |
| H18 | -1.353 | -0.399 | 0.484 | 0.000 | 0.000 | 0.000 | 0.029 | -0.039 | 0.075 | 0.000 |

Sum of the work: 8.265 eV. Energy above the relaxed shape: 7.655 eV